Enthalpies of isomers (computed, gas phase, 298.15 K)

C10H16 (±0.5 kcal/mol)

isomer: enthalpy above the lowest of these (kcal/mol)
- C#CC/C=C/CC(C)(C)C: 0.0
- C(=C\C1CCC1)/C1CCC1: 0.9
- CC(C)CC#CCC1CC1: 5.8
- C(=C\CC1CC1)/CC1CC1: 6.0
- C#CCCCCC1CCC1: 9.4
- C#CCCCCCC1CC1: 11.7

C13H19F (±0.6 kcal/mol)

- CC(C)CC[C@@H](F)Cc1ccccc1: 0.0
- CC(C)(C)CCCc1ccc(F)cc1: 0.6

C8H13NO (±0.2 kcal/mol)

- C=C[C@@H](O)N/C=C\C1CC1: 0.0
- C=C[C@@H](O)N/C=C/C1CC1: 1.2

C6H9NO2 (±0.19 kcal/mol)

- CC[C@@](O)(C#N)[C@H]1CO1: 0.0
- CC[C@@](O)(C#N)[C@@H]1CO1: 0.7

C13H14O (±0.2 kcal/mol)

- O=C(/C=C/C1CC1)Cc1ccccc1: 0.0
- O=C(/C=C\C1CC1)Cc1ccccc1: 1.6

C13H26N4O3 (±0.3 kcal/mol)

- CO[C@@H]1CC[C@@H](NC(=O)N[C@@H]2CN[C@H](OC)C2)CCN1: 0.0
- CO[C@@H]1CC[C@@H](NC(=O)N[C@@H]2CN[C@@H](OC)C2)CCN1: 0.4
- CO[C@@H]1CC[C@@H](NC(=O)N[C@H]2CN[C@H](OC)C2)CCN1: 1.2
- CO[C@@H]1CC[C@H](NC(=O)N[C@@H]2CN[C@@H](OC)C2)CCN1: 2.7

C15H23FN4O2 (±0.3 kcal/mol)

- C=C[C@@H]1CC[C@@H](F)[C@@H](NC)[C@H]1[C@@H](Nc1ccc[nH]1)O/C=N/O: 0.0
- C=C[C@@H]1CC[C@@H](F)[C@H](NC)[C@@H]1[C@H](Nc1ccc[nH]1)O/C=N\O: 0.9
- C=C[C@@H]1CC[C@@H](F)[C@H](NC)[C@H]1[C@H](Nc1ccc[nH]1)O/C=N\O: 1.6
- C=C[C@@H]1CC[C@@H](F)[C@@H](NC)[C@H]1[C@H](Nc1ccc[nH]1)O/C=N/O: 1.7

C8H14ClNO (±0.2 kcal/mol)

- CC(=O)N[C@H]1CC[C@@H](Cl)CC1: 0.0
- CC(=O)N[C@H]1CC[C@H](Cl)CC1: 0.3